Geometry and vibrations, calculated (isolated molecules, Å, at the energy minimum):

NC(=O)[C@H](O)/C=C\c1ccc([N+](=O)[O-])cc1, C10H10N2O4:

26
C10H10N2O4
C -1.21 -2.02 1.94
C -1.89 0.21 1.10
C -1.63 0.79 -0.09
O -1.03 -0.07 3.32
O 3.93 -0.22 -3.04
C -0.92 -0.52 1.97
H -1.89 -3.52 3.13
H -0.53 2.82 -1.40
H -2.88 0.32 1.52
H -1.79 -1.95 3.90
C 1.27 1.96 -2.17
C -0.36 0.75 -0.83
H 0.05 -1.33 -0.51
H 0.10 -0.40 1.61
O 3.61 1.86 -3.52
O -0.99 -2.67 0.94
N 3.28 0.81 -2.99
C 2.02 0.79 -2.25
N -1.73 -2.53 3.08
H 2.21 -1.28 -1.76
C 1.61 -0.39 -1.65
H -2.42 1.36 -0.55
H 1.62 2.85 -2.66
C 0.07 1.92 -1.47
C 0.41 -0.41 -0.95
H -0.90 0.88 3.32

Vibrational wavenumbers, cm⁻¹: 32, 42, 58, 68, 73, 124, 141, 228, 248, 270, 292, 319, 333, 354, 387, 421, 437, 496, 522, 542, 556, 605, 637, 638, 683, 716, 730, 752, 784, 815, 861, 872, 903, 918, 989, 999, 1033, 1035, 1059, 1091, 1111, 1126, 1133, 1204, 1211, 1227, 1253, 1318, 1335, 1348, 1363, 1386, 1427, 1434, 1449, 1536, 1581, 1612, 1646, 1648, 1693, 1764, 3064, 3149, 3169, 3183, 3186, 3233, 3236, 3603, 3744, 3846
Zero-point energy: 123.3 kcal/mol
Entropy at 298.15 K (vibrations below 60 cm^-1 counted as 60): 512.2 J/(mol K)
Rotational constants (GHz): 1.222, 0.235, 0.213

NC(=O)/C=C/[C@H](O)Br, C4H6BrNO2:

14
C4H6BrNO2
H 2.53 1.14 1.15
C 0.74 0.24 1.68
O -0.28 -0.23 -2.38
H 2.25 0.95 2.85
H -1.48 -0.74 0.70
Br -2.91 0.48 -1.72
C -0.80 -0.43 -0.08
C -1.25 -0.61 -1.48
O 0.02 -0.12 2.59
H 1.07 0.43 -0.52
H -0.61 -0.38 -3.27
H -1.62 -1.62 -1.66
C 0.38 0.10 0.24
N 1.96 0.80 1.90

Vibrational wavenumbers, cm⁻¹: 41, 76, 116, 144, 153, 260, 283, 296, 387, 458, 553, 592, 630, 679, 744, 879, 923, 976, 1001, 1090, 1154, 1207, 1245, 1286, 1316, 1398, 1450, 1628, 1710, 1764, 3094, 3195, 3198, 3614, 3756, 3837
Zero-point energy: 64.5 kcal/mol
Entropy at 298.15 K (vibrations below 60 cm^-1 counted as 60): 409.8 J/(mol K)
Rotational constants (GHz): 3.170, 0.543, 0.492

NC(=O)/C=C\[C@H](O)Br, C4H6BrNO2:

14
C4H6BrNO2
H -0.62 -3.18 0.78
H 1.02 0.45 1.43
H -0.20 1.53 -1.75
H 1.27 2.64 -0.31
N -0.64 -2.50 0.05
C 0.03 0.99 -0.84
H -1.04 -2.75 -0.84
C -0.21 -1.25 0.32
H -0.80 -0.70 -1.70
C 0.70 1.85 0.17
O 1.45 1.29 1.14
O 0.23 -0.97 1.44
Br -0.86 2.93 0.92
C -0.33 -0.31 -0.81

Vibrational wavenumbers, cm⁻¹: 35, 69, 176, 243, 263, 283, 291, 372, 466, 525, 604, 605, 732, 779, 820, 858, 889, 942, 999, 1105, 1153, 1234, 1298, 1343, 1404, 1474, 1549, 1632, 1685, 1733, 3140, 3162, 3181, 3329, 3615, 3756
Zero-point energy: 65.4 kcal/mol
Entropy at 298.15 K (vibrations below 60 cm^-1 counted as 60): 391.4 J/(mol K)
Rotational constants (GHz): 2.913, 0.680, 0.659